Conformers, calculated (isolated molecules, atoms numbered as in the SMILES, hydrogens last, ±0.1 kcal/mol)

O=C(O)C/C=C/COS(=O)(=O)O:

conformer	shape	ΔE (kcal/mol)
1	O1-C2-O3-H13 -1°; O1-C2-C4-C5 -21°; C2-C4-C5-C6 101°; C5-C6-C7-O8 109°; C6-C7-O8-S9 -69°; hydrogen bond O12-H···O1 1.77 Å	0.00
2	O1-C2-O3-H13 0°; O1-C2-C4-C5 2°; C2-C4-C5-C6 -105°; C5-C6-C7-O8 -26°; C6-C7-O8-S9 -75°; hydrogen bond O12-H···O1 1.78 Å	2.12
3	O1-C2-O3-H13 1°; O1-C2-C4-C5 9°; C2-C4-C5-C6 -108°; C5-C6-C7-O8 -18°; C6-C7-O8-S9 -94°; hydrogen bond O12-H···O1 1.85 Å	2.73
4	O1-C2-O3-H13 0°; O1-C2-C4-C5 141°; C2-C4-C5-C6 114°; C5-C6-C7-O8 113°; C6-C7-O8-S9 -69°	3.10
5	O1-C2-O3-H13 0°; O1-C2-C4-C5 167°; C2-C4-C5-C6 115°; C5-C6-C7-O8 16°; C6-C7-O8-S9 95°	6.13

O=CC/C=C\CC(=O)OO:

conformer	shape	ΔE (kcal/mol)
1	O1-C2-C3-C4 112°; C2-C3-C4-C5 109°; C4-C5-C6-C7 -86°; C5-C6-C7-O8 68°; C6-C7-O9-O10 179°; hydrogen bond O10-H···O8 1.85 Å	0.00
2	O1-C2-C3-C4 -5°; C2-C3-C4-C5 -123°; C4-C5-C6-C7 79°; C5-C6-C7-O8 -77°; C6-C7-O9-O10 -178°; hydrogen bond O10-H···O8 1.85 Å	0.36
3	O1-C2-C3-C4 1°; C2-C3-C4-C5 148°; C4-C5-C6-C7 91°; C5-C6-C7-O8 85°; C6-C7-O9-O10 176°; hydrogen bond O10-H···O8 1.84 Å	0.44
4	O1-C2-C3-C4 0°; C2-C3-C4-C5 135°; C4-C5-C6-C7 93°; C5-C6-C7-O8 83°; C6-C7-O9-O10 177°; hydrogen bond O10-H···O8 1.84 Å	0.50
5	O1-C2-C3-C4 -111°; C2-C3-C4-C5 80°; C4-C5-C6-C7 107°; C5-C6-C7-O8 74°; C6-C7-O9-O10 177°; hydrogen bond O10-H···O8 1.85 Å	0.56

18
O=CC/C=C\CC(=O)OO conformer 1, 0.00 kcal/mol
O 1.3298 -1.1018 3.3096
C 0.7949 -0.6392 2.3322
C 1.5478 0.0637 1.2221
C 1.4937 -0.7717 -0.0219
C 0.8086 -0.5028 -1.1355
C -0.0223 0.7310 -1.3719
C -1.4120 0.5530 -0.8252
O -1.7182 0.4627 0.3391
O -2.3168 0.4890 -1.8143
O -3.6374 0.2961 -1.2811
H -0.2928 -0.7206 2.1795
H 2.5764 0.2031 1.5515
H 1.0777 1.0349 1.0639
H 2.0517 -1.6998 0.0146
H 0.8335 -1.2201 -1.9451
H 0.4021 1.5939 -0.8609
H -0.0814 0.9548 -2.4339
H -3.4354 0.2740 -0.3225

18
O=CC/C=C\CC(=O)OO conformer 2, 0.36 kcal/mol
O -0.7477 -2.9621 0.4852
C 0.0586 -2.6235 -0.3437
C 1.0588 -1.5086 -0.1582
C 0.8730 -0.7710 1.1264
C 0.6636 0.5399 1.2508
C 0.5824 1.5177 0.1032
C -0.7726 1.4472 -0.5447
O -1.1607 0.5969 -1.3091
O -1.5530 2.4628 -0.1417
O -2.8629 2.3558 -0.7241
H 0.1183 -3.1432 -1.3159
H 2.0489 -1.9773 -0.2008
H 0.9813 -0.8619 -1.0323
H 0.8840 -1.3735 2.0251
H 0.5081 0.9518 2.2387
H 0.7593 2.5307 0.4544
H 1.3130 1.2860 -0.6691
H -2.7524 1.5324 -1.2441

18
O=CC/C=C\CC(=O)OO conformer 3, 0.44 kcal/mol
O 2.7263 1.0720 -2.4266
C 1.6818 0.4815 -2.5444
C 0.7919 0.0806 -1.3965
C 1.3158 0.4982 -0.0609
C 0.5798 0.8336 0.9998
C -0.9273 0.8513 1.0365
C -1.4298 -0.4914 1.4873
O -1.5749 -0.8747 2.6205
O -1.6709 -1.2841 0.4234
O -2.0692 -2.5968 0.8546
H 1.3153 0.1848 -3.5429
H 0.6816 -1.0089 -1.4486
H -0.2089 0.4679 -1.6019
H 2.3935 0.5140 0.0344
H 1.0808 1.0792 1.9264
H -1.2861 1.5851 1.7537
H -1.3470 1.0763 0.0586
H -2.0527 -2.4686 1.8266

18
O=CC/C=C\CC(=O)OO conformer 4, 0.50 kcal/mol
O -0.7072 3.3982 1.4777
C -1.4161 2.5600 0.9796
C -0.9133 1.3610 0.2170
C 0.5756 1.2964 0.1292
C 1.3335 0.2154 0.3187
C 0.8244 -1.1571 0.6783
C 0.6168 -1.9616 -0.5733
O 1.4491 -2.5741 -1.1935
O -0.6680 -1.8852 -0.9741
O -0.8503 -2.5886 -2.2149
H -2.5149 2.6366 1.0559
H -1.3553 1.4186 -0.7845
H -1.3571 0.4695 0.6644
H 1.0697 2.2268 -0.1175
H 2.4033 0.3004 0.1836
H -0.1110 -1.1075 1.2301
H 1.5600 -1.6861 1.2793
H 0.0606 -2.9227 -2.3561

O=CC/C=C/CC1CC1:

conformer	shape	ΔE (kcal/mol)
1	O1-C2-C3-C4 112°; C2-C3-C4-C5 108°; C4-C5-C6-C7 121°; C5-C6-C7-C8 153°	0.00
2	O1-C2-C3-C4 117°; C2-C3-C4-C5 111°; C4-C5-C6-C7 -118°; C5-C6-C7-C8 -83°	0.03
3	O1-C2-C3-C4 116°; C2-C3-C4-C5 110°; C4-C5-C6-C7 -2°; C5-C6-C7-C8 153°	0.12
4	O1-C2-C3-C4 -116°; C2-C3-C4-C5 -110°; C4-C5-C6-C7 -5°; C5-C6-C7-C8 153°	0.13
5	O1-C2-C3-C4 -4°; C2-C3-C4-C5 -126°; C4-C5-C6-C7 -3°; C5-C6-C7-C8 155°	0.23

O=CC/C=C\CC=O:

conformer	shape	ΔE (kcal/mol)
1	O1-C2-C3-C4 113°; C2-C3-C4-C5 -67°; C4-C5-C6-C7 106°; C5-C6-C7-O8 2°	0.00
2	O1-C2-C3-C4 -111°; C2-C3-C4-C5 72°; C4-C5-C6-C7 143°; C5-C6-C7-O8 2°	0.07
3	O1-C2-C3-C4 14°; C2-C3-C4-C5 -73°; C4-C5-C6-C7 113°; C5-C6-C7-O8 113°	0.09
4	O1-C2-C3-C4 108°; C2-C3-C4-C5 -78°; C4-C5-C6-C7 108°; C5-C6-C7-O8 111°	0.15
5	O1-C2-C3-C4 0°; C2-C3-C4-C5 132°; C4-C5-C6-C7 132°; C5-C6-C7-O8 1°	0.83

16
O=CC/C=C\CC=O conformer 1, 0.00 kcal/mol
O -0.3108 1.0956 -2.0520
C -0.5107 1.5681 -0.9586
C -1.4618 0.9734 0.0505
C -0.6795 0.4684 1.2399
C 0.1655 -0.5637 1.1908
C 0.4487 -1.3787 -0.0293
C 1.7997 -1.0898 -0.6416
O 2.6019 -0.3126 -0.1890
H 0.0427 2.4621 -0.6247
H -2.1596 1.7483 0.3691
H -2.0259 0.1801 -0.4380
H -0.7873 1.0055 2.1726
H 0.7148 -0.8241 2.0862
H -0.2929 -1.2267 -0.8159
H 0.4342 -2.4486 0.2019
H 2.0212 -1.6572 -1.5619

16
O=CC/C=C\CC=O conformer 2, 0.07 kcal/mol
O 0.1912 -2.4626 1.0170
C 0.3316 -1.4810 1.7060
C -0.5901 -0.2888 1.6698
C 0.1419 0.8849 1.0644
C 0.4434 0.9889 -0.2324
C 0.1008 -0.0208 -1.2788
C -0.2809 0.5878 -2.6020
O -0.2767 1.7699 -2.8406
H 1.1958 -1.3943 2.3879
H -1.4742 -0.5576 1.0935
H -0.8960 -0.0501 2.6885
H 0.4594 1.6736 1.7331
H 0.9683 1.8698 -0.5777
H -0.6995 -0.6966 -0.9689
H 0.9521 -0.6833 -1.4779
H -0.5672 -0.1397 -3.3819

16
O=CC/C=C\CC=O conformer 3, 0.09 kcal/mol
O -0.8191 1.8318 0.6753
C -1.4391 0.9509 1.2152
C -0.9564 -0.4711 1.3879
C 0.5047 -0.6935 1.1409
C 1.0955 -0.6953 -0.0554
C 0.4234 -0.4412 -1.3717
C 0.9282 0.8635 -1.9515
O 1.5929 0.9303 -2.9569
H -2.4559 1.1401 1.6036
H -1.2382 -0.7910 2.3925
H -1.5758 -1.0702 0.7105
H 1.1215 -0.8577 2.0147
H 2.1645 -0.8668 -0.0997
H -0.6575 -0.3602 -1.2455
H 0.6450 -1.2329 -2.0865
H 0.6664 1.7633 -1.3735

16
O=CC/C=C\CC=O conformer 4, 0.15 kcal/mol
O -1.3324 0.2875 -1.9854
C -1.5550 -0.5850 -1.1813
C -0.5045 -1.5374 -0.6678
C -0.1811 -1.1906 0.7651
C 0.5951 -0.1683 1.1383
C 1.2627 0.8136 0.2199
C 0.5654 2.1520 0.3238
O 1.0643 3.1303 0.8222
H -2.5613 -0.6984 -0.7417
H 0.3703 -1.4590 -1.3102
H -0.8920 -2.5548 -0.7214
H -0.6262 -1.8056 1.5361
H 0.7515 -0.0049 2.1978
H 2.3053 0.9574 0.4982
H 1.1998 0.4827 -0.8173
H -0.4622 2.1804 -0.0763